## Dissociation curves of COCC(=O)Cl and CCO (ethanol), Cl···O, calculated (isolated molecules, molecules kept rigid in the shapes that they have in contact, zero with the same shapes far apart, machine-learned potential, ±0.4 kJ/mol)

distance (Å),energy (kJ/mol)
2.90,-15.9
3.10,-23.7
3.30,-25.6
3.50,-24.5
3.70,-22.2
4.00,-18.3
4.30,-14.8
4.80,-10.5
5.30,-7.6
6.30,-3.9
7.30,-2.0
9.30,-0.6